# Enthalpies of isomers, calculated (isolated molecules, 298.15 K)

## C12H12F3NO3S (±1.3 kJ/mol)

isomer	enthalpy above the lowest of these (kJ/mol)
C[C@H]1CCO[C@H](OC(=O)c2ccnc(C(F)(F)F)c2)S1	0
C[C@H]1CCO[C@@H](OC(=O)c2ccnc(C(F)(F)F)c2)S1	6

## C11H20O2 (±1 kJ/mol)

isomer	enthalpy above the lowest of these (kJ/mol)
CO[C@H]1C[C@H](C(C)(C)C)CCC1=O	0
CO[C@H]1C[C@@H](C(C)(C)C)CCC1=O	1

## C5H6ClNO (±1.5 kJ/mol)

isomer	enthalpy above the lowest of these (kJ/mol)
N#CCCC(=O)CCl	0
N#CCC[C@H](Cl)C=O	13
N#C[C@H](CCl)CC=O	18
N#C[C@H](Cl)CCC=O	27
NC(=O)CC#CCCl	73
N#C[C@H](O)/C=C/CCl	76
N#C/C=C/OCCCl	78
C#CCC(=O)NCCl	93
N#CCO/C=C/CCl	107
C#CCNC(=O)CCl	108
N#C[C@H](Cl)C[C@@H]1CO1	125
C#CC[C@H](CCl)N=O	352

## C16H24N4O3 (±1.4 kJ/mol)

isomer	enthalpy above the lowest of these (kJ/mol)
COC(=O)C#Cn1cnc(O[C@H](C)CC[C@@H]2CCCNCC2)n1	0
COC(=O)C#Cn1cnc(O[C@H](C)CC[C@H]2CCCNCC2)n1	8

## C16H27N2OPS (±1.3 kJ/mol)

isomer	enthalpy above the lowest of these (kJ/mol)
CC(C)[C@](O)(c1ncns1)[C@]12CCC[C@H]1C[C@H](P(C)C)C2	0
CC(C)[C@](O)(c1ncns1)[C@@]12CCC[C@H]1C[C@@H](P(C)C)C2	65
CC(C)[C@](O)(c1ncns1)[C@]12CCC[C@@H]1C[C@@H](P(C)C)C2	67
CC(C)[C@](O)(c1ncns1)[C@]12CCC[C@@H]1C[C@H](P(C)C)C2	78

## C5H7ClOS (±0.8 kJ/mol)

isomer	enthalpy above the lowest of these (kJ/mol)
O=C1[C@H](S)CC[C@H]1Cl	0
O=C1[C@@H](Cl)CC[C@H]1S	4

## C13H21NO6S2 (±1.3 kJ/mol)

isomer	enthalpy above the lowest of these (kJ/mol)
CS(=O)(=O)CC(=O)CC(=O)[C@H]1CCC[C@@H](S)N(C(=O)O)CC1	0
CS(=O)(=O)CC(=O)CC(=O)[C@H]1CCC[C@H](S)N(C(=O)O)CC1	1

## C18H40N4Si (±1.4 kJ/mol)

isomer	enthalpy above the lowest of these (kJ/mol)
CC[C@H]([C@H]([C@H]1C[C@@H](N)CC[C@@H]1[Si](C)(C)C)N(C)C)[C@@H]1CCNN1	0
CC[C@H]([C@H]([C@@H]1C[C@@H](N)CC[C@H]1[Si](C)(C)C)N(C)C)[C@H]1CCNN1	6
CC[C@H]([C@H]([C@H]1C[C@H](N)CC[C@@H]1[Si](C)(C)C)N(C)C)[C@H]1CCNN1	17